Calculated geometry (isolated molecules, Å, at the energy minimum)

NCCBc1ccc(C(F)(F)F)cc1, C9H11BF3N

Rotational constants (GHz): 2.280, 0.225, 0.213

25
NCCBc1ccc(C(F)(F)F)cc1
C -0.7959 0.5392 0.5954
H 2.3282 -3.3900 0.0394
H -2.2077 1.8858 1.4990
F -0.9004 4.8657 1.3656
H 0.4859 3.6298 -1.3360
F -2.8145 4.1474 0.6973
C -1.5237 4.2336 0.3607
C -1.3869 1.7759 0.8054
C 0.2665 0.3799 -0.3082
F -1.4420 5.0301 -0.7097
H -1.1652 -0.3192 1.1409
C 0.1342 2.7629 -0.7962
H -0.5813 -2.4721 -0.0869
C 0.7159 1.5173 -0.9942
H 1.2224 -3.7269 -1.2798
N 0.8177 -4.6959 0.5937
H -0.1505 -4.8974 0.3787
H 1.5339 1.4172 -1.6951
C 0.4803 -2.3087 0.1466
H 1.3436 -5.5275 0.3593
C -0.9184 2.8838 0.1037
H 1.8448 -1.0181 -1.3493
C 1.2765 -3.5560 -0.1981
H 0.4971 -2.1617 1.2335
B 0.9395 -0.9953 -0.5654

Nc1ccc(BCC(F)(F)F)cc1, C8H9BF3N

Rotational constants (GHz): 2.638, 0.275, 0.261

22
Nc1ccc(BCC(F)(F)F)cc1
H -1.2228 0.5632 -1.1861
H 2.4318 3.1053 -2.5008
B -0.6434 -1.0587 1.0206
F -2.9009 -1.8197 2.8138
H 1.9950 -0.5400 1.4206
N 2.8578 2.3864 -1.9434
C -2.1684 -1.2480 0.6513
H 3.5115 0.9419 0.1737
H 0.2846 2.0364 -2.4288
H 3.6965 2.6844 -1.4780
C 1.6152 0.0226 0.5776
H -2.2655 -1.6060 -0.3763
C 1.9999 1.5931 -1.2091
H -2.6897 -0.2890 0.6913
F -4.2083 -2.3135 1.1769
C 0.6536 1.4715 -1.5824
C 0.2604 -0.1191 0.2254
H -0.1780 -1.6624 1.9378
C -2.9159 -2.2019 1.5285
C -0.1878 0.6350 -0.8759
F -2.3979 -3.4380 1.4799
C 2.4723 0.8562 -0.1165

Nc1ccc(BCCO)cc1, C8H12BNO

Rotational constants (GHz): 3.883, 0.418, 0.387

23
Nc1ccc(BCCO)cc1
H 1.2026 -1.1595 -1.8171
C -0.3885 -2.4273 -1.1823
H 1.9435 3.2721 -1.1968
H 2.8145 2.9576 0.9184
H -0.1710 -3.1989 -1.9099
H -0.2110 2.5680 0.7768
C 1.7968 3.3164 0.7344
C -1.7258 -1.6000 0.6495
C 0.8057 2.1712 0.8747
H -2.5474 -1.7315 1.3421
H 0.8576 1.7619 1.8915
H -3.1202 -3.7028 0.0967
H 1.5933 4.1093 1.4516
C -1.4577 -2.5992 -0.2963
C 0.1327 -0.2591 -0.1874
N -2.2055 -3.7622 -0.3149
O 1.7167 3.9362 -0.5418
B 1.0052 0.9992 -0.1529
H 1.8922 1.0690 -0.9637
H -2.1939 -4.2779 -1.1772
C -0.9451 -0.4611 0.6950
C 0.3809 -1.2791 -1.1226
H -1.1756 0.2976 1.4322

Nc1ccc(CBC(F)F)cc1, C8H10BF2N

Rotational constants (GHz): 1.666, 0.590, 0.525

22
Nc1ccc(CBC(F)F)cc1
N -0.3864 0.4118 3.5794
H 1.9564 -1.2940 -1.9009
H -0.7702 -0.3881 4.0525
C 0.3040 -1.0847 1.8086
C 0.7124 -1.2838 0.5025
B -0.2265 -0.7393 -2.0807
H 1.6834 0.4430 -2.2773
H -0.6945 -1.8199 -1.9132
H -1.6123 0.1323 -3.5921
C -0.0246 0.1989 2.2572
C 1.2690 -0.4578 -1.8383
F -0.6600 1.6325 -2.7179
H 0.9548 -2.2834 0.1662
C 0.8321 -0.2147 -0.3972
F -2.3201 0.5387 -1.7827
C -1.2281 0.3849 -2.5981
C 0.4803 1.0631 0.0585
H -0.1864 2.2669 1.6964
H 0.2350 -1.9233 2.4888
C 0.0693 1.2696 1.3635
H 0.5332 1.9004 -0.6224
H -0.9206 1.2469 3.7472